Electron affinities of radicals, calculated (isolated molecules, 298.15 K, ±0.02 eV)

radical: anion | electron affinity (eV)
CON1CC(O)[CH]C1=O: CON1CC(O)[CH-]C1=O | 2.303
CON1CC([O])CC1=O: CON1CC([O-])CC1=O | 2.593